Reaction thermochemistry, computed (gas phase, 298.15 K, ±0.02 eV):

reaction: type | ΔH (eV) | Gibbs energy of reaction (eV)
NC1C=CC2=CC=CC21 + hydrogen, [H][H] ⇌ NC1C=CC2CC=CC12: hydrogenation of the C=C bond | -1.269 | -0.894